**Isomers of C58 with a closed shell (from a machine-learned potential, ±0.17 eV), calculated**

cage          pairs of pentagons that share an edge  roundness (shortest over longest axis)  energy above the lowest C58 cage with a closed shell (eV)
C58 no. 1156  6                                      0.83                                    1.75
C58 no. 1162  6                                      0.89                                    2.02
C58 no. 1049  7                                      0.87                                    2.35
C58 no. 387   7                                      0.70                                    2.69
C58 no. 644   7                                      0.78                                    2.91
C58 no. 978   6                                      0.70                                    3.00
C58 no. 812   7                                      0.73                                    3.12
C58 no. 642   7                                      0.75                                    3.43
C58 no. 626   8                                      0.80                                    3.68
C58 no. 611   8                                      0.78                                    3.78
C58 no. 562   8                                      0.73                                    3.78
C58 no. 486   8                                      0.67                                    4.19
C58 no. 748   8                                      0.70                                    4.28
C58 no. 891   8                                      0.69                                    4.67
C58 no. 436   10                                     0.73                                    5.09
C58 no. 333   9                                      0.62                                    5.11
C58 no. 519   9                                      0.65                                    5.58
C58 no. 703   9                                      0.66                                    6.57
C58 no. 48    11                                     0.60                                    6.68
C58 no. 207   12                                     0.53                                    8.05